# Effects of one substituent (computed, isolated molecules, 298.15 K, ±2 kJ/mol)

## Bond dissociation enthalpy

substituent: molecule; product; bond dissociation enthalpy (kJ/mol)
cyclopropyl: 1-cyclopropylnaphthalene (c1ccc2c(C3CC3)cccc2c1); [c]1cccc2cccc(C3CC3)c12 + [H]; 471.0
methoxy: 1-methoxynaphthalene (COc1cccc2ccccc12); COc1cccc2ccc[c]c12 + [H]; 475.6
nitro: 1-nitronaphthalene (O=[N+]([O-])c1cccc2ccccc12); O=[N+]([O-])c1cccc2ccc[c]c12 + [H]; 470.3
benzyl: 1-benzylnaphthalene (c1ccc(Cc2cccc3ccccc23)cc1); [c]1cccc2cccc(Cc3ccccc3)c12 + [H]; 469.7
carboxy: 1-carboxynaphthalene (O=C(O)c1cccc2ccccc12); O=C(O)c1cccc2ccc[c]c12 + [H]; 469.9
methylthio: 1-methylthionaphthalene (CSc1cccc2ccccc12); CSc1cccc2ccc[c]c12 + [H]; 472.3
mercapto: 1-mercaptonaphthalene (Sc1cccc2ccccc12); Sc1cccc2ccc[c]c12 + [H]; 466.2
carbamoyl: 1-carbamoylnaphthalene (NC(=O)c1cccc2ccccc12); NC(=O)c1cccc2ccc[c]c12 + [H]; 465.1
aminomethyl: 1-aminomethylnaphthalene (NCc1cccc2ccccc12); NCc1cccc2ccc[c]c12 + [H]; 466.2
methylsulfonyl: 1-methylsulfonylnaphthalene (CS(=O)(=O)c1cccc2ccccc12); CS(=O)(=O)c1cccc2ccc[c]c12 + [H]; 471.7
hydroxy: 1-hydroxynaphthalene (Oc1cccc2ccccc12); Oc1cccc2ccc[c]c12 + [H]; 468.2
ethyl: 1-ethylnaphthalene (CCc1cccc2ccccc12); CCc1cccc2ccc[c]c12 + [H]; 467.5
isopropyl: 1-isopropylnaphthalene (CC(C)c1cccc2ccccc12); CC(C)c1cccc2ccc[c]c12 + [H]; 465.3
acetyl: 1-acetylnaphthalene (CC(=O)c1cccc2ccccc12); CC(=O)c1cccc2ccc[c]c12 + [H]; 466.5
ethynyl: 1-ethynylnaphthalene (C#Cc1cccc2ccccc12); C#Cc1cccc2ccc[c]c12 + [H]; 475.9
dimethylamino: 1-dimethylaminonaphthalene (CN(C)c1cccc2ccccc12); CN(C)c1cccc2ccc[c]c12 + [H]; 469.3
hydroxymethyl: 1-hydroxymethylnaphthalene (OCc1cccc2ccccc12); OCc1cccc2ccc[c]c12 + [H]; 471.5
acetamido: 1-acetamidonaphthalene (CC(=O)Nc1cccc2ccccc12); CC(=O)Nc1cccc2ccc[c]c12 + [H]; 459.1
methyl: 1-methylnaphthalene (Cc1cccc2ccccc12); Cc1cccc2ccc[c]c12 + [H]; 469.2
tert-butyl: 1-tert-butylnaphthalene (CC(C)(C)c1cccc2ccccc12); CC(C)(C)c1cccc2ccc[c]c12 + [H]; 451.7

substituent: molecule; product; bond dissociation enthalpy (kJ/mol)
cyclopropyl: c1cc(C2CCC2)cc(C2CC2)c1; [c]1ccc(C2CCC2)cc1C1CC1 + [H]; 469.7
H: cyclobutylbenzene (c1ccc(C2CCC2)cc1); [c]1ccc(C2CCC2)cc1 + [H]; 472.3
nitro: O=[N+]([O-])c1cccc(C2CCC2)c1; O=[N+]([O-])c1[c]ccc(C2CCC2)c1 + [H]; 484.4
cyano: N#Cc1cccc(C2CCC2)c1; N#Cc1[c]ccc(C2CCC2)c1 + [H]; 480.1
trifluoromethyl: FC(F)(F)c1cccc(C2CCC2)c1; FC(F)(F)c1[c]ccc(C2CCC2)c1 + [H]; 478.6
methyl: Cc1cccc(C2CCC2)c1; Cc1[c]ccc(C2CCC2)c1 + [H]; 471.8
hydroxymethyl: OCc1cccc(C2CCC2)c1; OCc1[c]ccc(C2CCC2)c1 + [H]; 472.5
vinyl: C=Cc1cccc(C2CCC2)c1; C=Cc1[c]ccc(C2CCC2)c1 + [H]; 470.2

## Proton affinity

substituent: molecule; product; proton affinity (kJ/mol)
isopropyl: CC(C)c1csc(C(F)(F)F)n1; CC(C)c1csc(C(F)(F)F)[nH+]1; 886.1
mercapto: FC(F)(F)c1nc(S)cs1; FC(F)(F)c1[nH+]c(S)cs1; 855.4
cyclopropyl: FC(F)(F)c1nc(C2CC2)cs1; FC(F)(F)c1[nH+]c(C2CC2)cs1; 888.6
bromo: FC(F)(F)c1nc(Br)cs1; FC(F)(F)c1[nH+]c(Br)cs1; 845.7
methoxy: COc1csc(C(F)(F)F)n1; COc1csc(C(F)(F)F)[nH+]1; 873.5
acetamido: CC(=O)Nc1csc(C(F)(F)F)n1; CC(=O)Nc1csc(C(F)(F)F)[nH+]1; 886.4
carboxy: O=C(O)c1csc(C(F)(F)F)n1; O=C(O)c1csc(C(F)(F)F)[nH+]1; 854.7
carbamoyl: NC(=O)c1csc(C(F)(F)F)n1; NC(=O)c1csc(C(F)(F)F)[nH+]1; 852.8
methyl: Cc1csc(C(F)(F)F)n1; Cc1csc(C(F)(F)F)[nH+]1; 878.2
amino: Nc1csc(C(F)(F)F)n1; Nc1csc(C(F)(F)F)[nH+]1; 873.0
methylthio: CSc1csc(C(F)(F)F)n1; CSc1csc(C(F)(F)F)[nH+]1; 871.4
benzyl: FC(F)(F)c1nc(Cc2ccccc2)cs1; FC(F)(F)c1[nH+]c(Cc2ccccc2)cs1; 894.1
trifluoromethyl: FC(F)(F)c1csc(C(F)(F)F)n1; FC(F)(F)c1csc(C(F)(F)F)[nH+]1; 817.2
ethyl: CCc1csc(C(F)(F)F)n1; CCc1csc(C(F)(F)F)[nH+]1; 879.4
H: FC(F)(F)c1nccs1; FC(F)(F)c1[nH+]ccs1; 861.7
methylsulfonyl: CS(=O)(=O)c1csc(C(F)(F)F)n1; CS(=O)(=O)c1csc(C(F)(F)F)[nH+]1; 832.5
hydroxymethyl: OCc1csc(C(F)(F)F)n1; OCc1csc(C(F)(F)F)[nH+]1; 883.4
phenyl: FC(F)(F)c1nc(-c2ccccc2)cs1; FC(F)(F)c1[nH+]c(-c2ccccc2)cs1; 885.5
nitro: O=[N+]([O-])c1csc(C(F)(F)F)n1; O=[N+]([O-])c1csc(C(F)(F)F)[nH+]1; 807.6
chloro: FC(F)(F)c1nc(Cl)cs1; FC(F)(F)c1[nH+]c(Cl)cs1; 837.1